# Calculated binding of pairs of molecules (isolated molecules, best geometry found, against the relaxed molecules far apart, ±0.4 kJ/mol)

pair: energy gained on contact (kJ/mol); closest contact
- O[C@@H](S)C1CC1 with CO: 31.1; H···O 1.82 Å
- C#CC[C@@H](O)Cl with COC: 32.4; H···O 1.80 Å
- Cc1ccccc1 with [H][H]: 4.7; C···H 3.01 Å